## Tautomers (computed, isolated molecules, 298.15 K, machine-learned potential, ±2 kJ/mol)

tautomer A: tautomer B; ΔH (A to B) (kJ/mol); ΔG (A to B) (kJ/mol); B at equilibrium (%)
C=CC(CCO)OC(=O)CO: C=CC(CCO)OC(O)=CO; 127.1; 123.2; <1
C=CC(CCO)OC(=O)CO: C=CC(CCO)OC(O)C=O; 82.2; 78.4; <1